Computed electron affinities of radicals (isolated molecules, 298.15 K, ±0.02 eV)

radical	anion	electron affinity (eV)
N#Cc1cccc2c1[N]C(C=O)=C2	N#Cc1cccc2cc(C=O)[n-]c12	3.548
C[C](Cc1ccccc1)C(=O)O	C[C-](Cc1ccccc1)C(=O)O	1.719
CC(Cc1ccccc1)C([O])=O	CC(Cc1ccccc1)C(=O)[O-]	3.541